Geometry, calculated (gas phase, Å, at the energy minimum):

28
C10H16N2
H 0.6169 -2.1818 -2.3220
H 1.5343 -0.2804 1.2129
H 2.9131 0.9187 -0.4482
H 2.4522 -1.4826 -0.8921
C -1.1934 -0.2168 1.4716
N 1.0019 1.7104 1.3352
H 1.4698 1.3780 -1.3377
C 1.9672 -0.7105 -1.4938
H 0.5328 2.4253 0.7907
C 0.5578 -1.2085 -1.8326
H -2.0605 1.8152 1.4365
H -3.0914 -0.1744 0.3243
H 1.9373 2.0554 1.5120
H -3.2260 -1.0181 1.9317
H 0.1735 -2.1023 0.0686
C -2.0655 0.8846 1.9843
C -0.0899 -0.2927 -2.7810
C 1.0667 0.4718 0.5654
C -2.6879 -0.3123 1.3180
H -0.7488 -0.8592 2.2231
H -1.2911 -1.6575 -0.7953
H -2.1732 0.9906 3.0524
H 2.5540 -0.5883 -2.4039
C -0.3461 -0.0219 0.2401
N -0.5968 0.4531 -3.5058
C 1.9041 0.5935 -0.7099
H -0.8305 0.7376 -0.3893
C -0.2808 -1.3269 -0.5550

Structure: N#C[C@H]1CC[C@@H](N)[C@H](C2CC2)C1

30
C10H13N3O2S2
S 0.2747 -1.7899 3.6813
O -1.8784 1.6345 -3.8949
N -0.6559 0.2871 -0.0944
C -1.5424 2.0737 1.2078
C 0.2743 -0.9810 2.0728
C -1.2533 0.6304 -3.6196
C 2.4308 -0.3521 2.9924
O -0.4051 0.2839 2.2064
H 2.6117 -2.2793 3.9761
C -1.1462 0.9311 -1.1645
H 2.1406 -1.7118 1.3388
H 0.0822 0.1900 -5.2020
C -0.8555 0.8548 1.0762
H 1.8175 -0.0274 0.9102
C -1.8221 2.1396 -1.0589
N -2.0124 2.6995 0.1461
H -1.4487 -2.4373 -3.9941
C -0.7827 -0.2872 -4.7410
H -0.2661 -1.5891 1.3535
N -0.8932 0.2589 -2.3607
C 2.0151 -1.3713 4.0462
H -0.3913 -0.6125 -2.2618
H 3.5140 -0.3225 2.8814
H 2.0893 0.6405 3.2855
C 1.7334 -0.7672 1.7042
H -1.5712 -0.3133 -5.4872
H -1.6948 2.5111 2.1839
H 2.0812 -0.9810 5.0583
S -0.2413 -1.9596 -4.3153
H -2.2044 2.6476 -1.9267

Structure: O=C(CS)Nc1cncc(O[C@H]2CCCS2)n1

33
C10H22O
H 2.7132 2.0360 -2.0033
H 0.7900 1.8359 -0.5367
H 0.0488 -0.9511 0.3460
C 1.8453 0.1453 -1.3864
H -4.2068 0.2035 1.0208
C -2.2024 -0.0443 1.8025
H -2.7378 -1.9553 0.9366
H -0.1686 0.8229 -1.6028
H -4.1299 0.1384 2.7811
H -1.5859 1.5953 0.5540
C -0.0440 0.1380 0.4246
C -3.6201 0.5067 1.8909
H 1.0813 -1.8984 -1.3310
H -3.6163 1.5961 1.9291
C 2.9144 -0.0919 -0.3200
C -2.2209 -1.5677 1.8178
H -2.7445 -1.9377 2.6995
H -1.6395 0.3020 2.6708
C 1.4979 -1.1887 -2.0462
H 3.1719 0.8344 0.1985
H -2.0385 0.1438 -0.3342
H 2.3905 -1.6409 -2.4808
H 3.8262 -0.4751 -0.7799
H -1.2153 -1.9860 1.8323
O 0.5797 0.5730 1.6342
H 1.6659 1.2961 -3.2165
H 3.2834 0.6463 -2.9333
C 0.5790 0.7962 -0.8044
C -1.5120 0.5035 0.5557
H 1.5222 0.4184 1.5616
H 0.7690 -1.0459 -2.8453
C 2.4113 1.0867 -2.4478
H 2.5925 -0.8358 0.4126

Structure: CC(C)C[C@H](O)CC(C)(C)C

21
C7H8ClNO4
C 0.3184 1.7913 -0.3435
O 0.2800 2.4317 2.6481
O 0.0888 -1.0402 -0.5580
C 0.2528 1.3597 2.1046
H 1.4132 0.1850 3.4057
H -1.1523 -1.6985 -3.5086
O 1.2404 -1.9599 1.8815
H -1.4267 1.3765 0.7731
H -0.0406 -2.7086 -2.5457
H 0.2219 2.8580 -0.1676
H 0.4969 -1.1408 -3.1228
Cl 2.0657 1.4307 -0.3917
C -0.8744 -1.0554 -1.5076
C -0.3678 -1.6941 -2.7612
O -1.9711 -0.5928 -1.3295
H -0.0944 1.5399 -1.3151
C 0.7008 -0.8976 1.7466
C -0.3928 1.0336 0.7625
H -1.2787 -0.9224 0.9661
N 0.8352 0.1999 2.5805
C -0.3154 -0.4960 0.6824

Structure: CC(=O)O[C@H]1C(=O)NC(=O)[C@H]1CCl

43
C18H21NO3
H -0.8607 -2.2945 1.7866
C -1.9868 1.0653 -2.8592
C 1.5362 0.7678 0.5255
C -0.4737 -3.4236 -1.1428
H -1.9742 2.4883 -0.4791
C 1.9166 0.8324 -0.9023
H -0.2224 1.3576 -1.7152
C 1.6300 -0.3458 -1.8342
H 1.5608 -1.3723 0.5917
H 0.7075 2.7312 3.1700
H 2.5160 -0.9862 -1.8118
H 0.3113 0.5250 4.1899
C -1.9332 -1.5180 -1.1251
C 1.3579 -0.4700 1.1501
H -2.9281 -1.1095 -1.0056
O 2.4486 1.8239 -1.3793
C 0.6688 0.5866 3.1699
H -2.1625 2.1317 -3.0003
O -0.7296 -2.3502 2.7382
C -0.8749 -0.6540 -1.4240
H 1.3171 -2.6779 2.6274
O 1.5511 4.2533 1.5803
H 1.5794 -2.9922 -1.5587
C 1.3074 1.9440 1.2742
C -1.1643 0.8230 -1.5924
C 0.8765 1.8319 2.6006
C 0.5851 -2.5785 -1.4410
H 2.1525 3.2295 -0.0191
H 0.6877 -1.9406 4.1045
H 0.7864 4.8061 1.4030
C -1.7450 -2.8851 -0.9747
H -2.5833 -3.5242 -0.7353
C 0.4101 -1.1969 -1.5684
H -2.8694 0.9875 -0.2555
C 0.6064 -1.9445 3.0194
H -2.9556 0.5690 -2.7886
C 0.9137 -0.5877 2.4567
H -1.3120 1.2087 0.5447
N 1.4034 3.1898 0.6590
C -1.8701 1.4088 -0.3694
H -1.4761 0.6800 -3.7412
H -0.3087 -4.4865 -1.0381
H 1.5997 0.0968 -2.8305

Structure: CC(C)c1ccccc1CC(=O)c1cc(CO)ccc1NO

48
C14H28N3OPS
H -0.3514 2.2268 -1.9884
C -0.9884 2.6146 -1.1918
H -0.9809 -2.2099 -3.4511
H -1.9691 -0.7552 -3.4000
C -0.2438 -2.1926 0.3655
C 0.9182 2.3169 1.0939
C 1.2214 3.4257 0.0928
H 1.2170 -1.4262 -1.0056
P 2.4030 1.6260 1.9871
H 2.3044 3.4906 3.5324
N -1.1385 1.5913 -0.1870
H 0.2631 -1.6826 2.4093
H 0.7348 0.7270 -0.3618
S -0.2801 4.1771 -0.5861
H -3.5095 -3.4213 0.2212
H -1.9572 -2.2886 1.6355
C 0.3825 -1.2462 1.4183
H -3.3585 -1.7719 -1.8283
H -2.0626 -4.3918 0.3566
H 1.4498 -1.1372 1.2153
H 3.8399 2.4042 0.1203
H 3.2920 0.7305 -0.1021
O -1.0917 0.4067 2.2982
C 3.0374 3.1397 2.8068
H 0.1798 -3.1766 0.5920
H 0.2832 2.7187 1.8911
C 0.1229 1.1756 0.4276
H -3.0980 -4.3491 -1.9006
H -2.2100 -1.3439 0.1997
H 1.8178 3.0440 -0.7379
C -1.7553 -2.2694 0.5624
N -0.6267 -0.9528 -1.8622
C 3.6341 1.4631 0.6297
H 0.3173 -2.7664 -1.6486
C -0.2530 0.1188 1.4698
C -2.4564 -3.4647 -0.0702
C -1.5612 -1.5619 -2.7910
H -1.9601 2.8613 -1.6136
H 4.5636 1.0897 1.0585
H 1.7763 4.2384 0.5585
H -1.7635 1.8946 0.5524
H -1.0661 -0.2236 -1.3112
H 3.2668 3.9455 2.1098
N -2.6927 -2.3463 -2.3263
H 3.9468 2.8823 3.3488
C -2.3939 -3.5707 -1.5960
H -1.4106 -3.9148 -1.9174
C 0.2068 -1.8456 -1.0761

Structure: CP(C)[C@H]1CSCN[C@@H]1C(=O)C[C@H]1CCCNCNC1